Reaction thermochemistry (computed, gas phase, 298.15 K, machine-learned potential, ±1 kcal/mol)

| reaction | type | ΔH (kcal/mol) |
| --- | --- | --- |
| COC(=O)CCc1cccc2ncc(C=NO)cc12 + ClCl ⇌ COC(=O)CCc1cc(Cl)cc2ncc(C=NO)cc12 + Cl | chlorination of the aromatic ring | -28.6 |
| COC(=O)CCc1cccc2ncc(C=NO)cc12 + O[N+](=O)[O-] ⇌ COC(=O)CCc1cc([N+](=O)[O-])cc2ncc(C=NO)cc12 + O | nitration of the aromatic ring with nitric acid | -29.8 |
| COC(=O)CCc1cccc2ncc(C=NO)cc12 + O[N+](=O)[O-] ⇌ COC(=O)CCc1cccc2ncc(C=NO)c([N+](=O)[O-])c12 + O | nitration of the aromatic ring with nitric acid | -20.1 |
| COC(=O)CCc1cccc2ncc(C=NO)cc12 + O ⇌ CO + O=C(O)CCc1cccc2ncc(C=NO)cc12 | hydrolysis of the C(=O)-O bond | 5.2 |
| COC(=O)CCc1ncccc1OCC1CCSC1 + O[N+](=O)[O-] ⇌ COC(=O)CCc1ncc([N+](=O)[O-])cc1OCC1CCSC1 + O | nitration of the aromatic ring with nitric acid | -29.6 |
| COC(=O)CCc1ncccc1OCC1CCSC1 + OO ⇌ COC(=O)CCc1ncccc1OCC1CCS(=O)C1 + O | oxidation of the sulfur atom with hydrogen peroxide | -52.9 |
| COC(=O)CCc1ncccc1OCC1CCSC1 + ClCl ⇌ COC(=O)CCc1ncccc1OC(Cl)C1CCSC1 + Cl | chlorination of a saturated carbon | -33.1 |
| COC(=O)CCc1ncccc1OCC1CCSC1 + ClCl ⇌ COC(=O)CCc1ncc(Cl)cc1OCC1CCSC1 + Cl | chlorination of the aromatic ring | -28.9 |
| COC(=O)COC(=O)C[Si](C)(C)c1cccnn1 + C ⇌ COC(=O)COC(C)=O + C[Si](C)(C)c1cccnn1 | exchange of groups with methane | 5.1 |
| COC(=O)COC(=O)C[Si](C)(C)c1cccnn1 + C ⇌ COC(=O)C[Si](C)(C)c1cccnn1 + COC(C)=O | exchange of groups with methane | 2.8 |
| COC(=O)COC(=O)C[Si](C)(C)c1cccnn1 + O ⇌ CO + C[Si](C)(CC(=O)OCC(=O)O)c1cccnn1 | hydrolysis of the C(=O)-O bond | 4.0 |
| COC(=O)COC(=O)C[Si](C)(C)c1cccnn1 + ClCl ⇌ COC(=O)COC(=O)C[Si](C)(C)c1cc(Cl)cnn1 + Cl | chlorination of the aromatic ring | -29.6 |